Electron affinities of radicals (calculated, isolated molecules, 298.15 K, ±0.6 kcal/mol)

radical: anion; electron affinity (kcal/mol)
[CH2]C(=O)Nc1ccc2c(OC)c[nH]c2c1: [CH2-]C(=O)Nc1ccc2c(OC)c[nH]c2c1; 42.6
CN(CF)C(=O)[CH]c1ccccc1: CN(CF)C(=O)[CH-]c1ccccc1; 46.8
[O]CCCCCC(F)F: [O-]CCCCCC(F)F; 50.0
[CH2]C(=O)Oc1ccc(C(C)C)cn1: [CH2-]C(=O)Oc1ccc(C(C)C)cn1; 52.1
COC1=C[N]c2cc(NC(C)=O)ccc21: COc1c[n-]c2cc(NC(C)=O)ccc12; 53.7
CS(=O)(=O)[CH]CCC(F)(F)F: CS(=O)(=O)[CH-]CCC(F)(F)F; 54.2
COc1c[nH]c2cc([N]C(C)=O)ccc12: COc1c[nH]c2cc([N-]C(C)=O)ccc12; 57.2
[CH2]S(=O)(=O)CCCC(F)(F)F: [CH2-]S(=O)(=O)CCCC(F)(F)F; 58.8
O=C([CH]c1cnccn1)C1OCCCS1: O=C([CH-]c1cnccn1)C1OCCCS1; 59.4
NC(=O)c1ccc2c(c1)[N]C=C2F: NC(=O)c1ccc2c(F)c[n-]c2c1; 65.3
[NH]C(=O)c1ccc2c(F)c[nH]c2c1: [NH-]C(=O)c1ccc2c(F)c[nH]c2c1; 70.7